## Effects of one substituent (computed, isolated molecules, 298.15 K, machine-learned potential, ±0.5 kcal/mol)

### Bond dissociation enthalpy

substituent,molecule,product,bond dissociation enthalpy (kcal/mol)
chloro,COC(=O)C(N)C(=O)NCCl,COC(=O)C(N)C(=O)[N]CCl + [H],112.8
aminomethyl,COC(=O)C(N)C(=O)NCCN,COC(=O)C(N)C(=O)[N]CCN + [H],110.8
fluoro,COC(=O)C(N)C(=O)NCF,COC(=O)C(N)C(=O)[N]CF + [H],112.5
acetoxy,COC(=O)C(N)C(=O)NCOC(C)=O,COC(=O)C(N)C(=O)[N]COC(C)=O + [H],113.9
bromo,COC(=O)C(N)C(=O)NCBr,COC(=O)C(N)C(=O)[N]CBr + [H],112.9
phenyl,COC(=O)C(N)C(=O)NCc1ccccc1,COC(=O)C(N)C(=O)[N]Cc1ccccc1 + [H],111.5
methylthio,COC(=O)C(N)C(=O)NCSC,COC(=O)C(N)C(=O)[N]CSC + [H],109.6
benzyl,COC(=O)C(N)C(=O)NCCc1ccccc1,COC(=O)C(N)C(=O)[N]CCc1ccccc1 + [H],113.0
cyclopropyl,COC(=O)C(N)C(=O)NCC1CC1,COC(=O)C(N)C(=O)[N]CC1CC1 + [H],111.4
cyano,COC(=O)C(N)C(=O)NCC#N,COC(=O)C(N)C(=O)[N]CC#N + [H],111.2
trifluoromethyl,COC(=O)C(N)C(=O)NCC(F)(F)F,COC(=O)C(N)C(=O)[N]CC(F)(F)F + [H],112.5
methylsulfonyl,COC(=O)C(N)C(=O)NCS(C)(=O)=O,COC(=O)C(N)C(=O)[N]CS(C)(=O)=O + [H],113.8

### Loss of carbon dioxide

substituent,molecule,product,reaction enthalpy (kcal/mol)
methoxy,CONC(Cl)C(=O)O,CONCCl + O=C=O,-10.1
H,NC(Cl)C(=O)O,NCCl + O=C=O,-8.9
4-methoxyphenyl,COc1ccc(NC(Cl)C(=O)O)cc1,COc1ccc(NCCl)cc1 + O=C=O,-8.2
difluoromethyl,O=C(O)C(Cl)NC(F)F,FC(F)NCCl + O=C=O,-9.5
isopropenyl,C=C(C)NC(Cl)C(=O)O,C=C(C)NCCl + O=C=O,-7.6
dimethylamino,CN(C)NC(Cl)C(=O)O,CN(C)NCCl + O=C=O,-8.6